## Reaction enthalpies from bond strengths, computed (isolated molecules, 298.15 K, bond dissociation enthalpies in kcal/mol, ±0.5 kcal/mol)

N#CC=CC1CC1CCl + [H][H] → CCl + N#CC=CC1CC1
Broken: C-C in N#CC=CC1CC1CCl 97.8, H-H in [H][H] 104.1
Formed: C-H in CCl 99.1, C-H in N#CC=CC1CC1 107.4
ΔH = 201.9 - 206.5 = -4.6 kcal/mol

SCSCCc1ccccc1 + CCl → C + SCSCC(Cl)c1ccccc1
Broken: H-C in SCSCCc1ccccc1 88.1, C-Cl in CCl 83.6
Formed: H-C in C 104.7, C-Cl in SCSCC(Cl)c1ccccc1 72.2
ΔH = 171.7 - 176.9 = -5.2 kcal/mol